Distorted molecules, calculated positions (Å) and forces (eV/Å, ±0.009). Atoms in the order of the SMILES, hydrogens last

## C=CC/C=C/C=C/C=C/CC=C

Energy above the relaxed shape: 1.95 eV

atom  x (Å)  y (Å)  z (Å)  Fx (eV/Å)  Fy (eV/Å)  Fz (eV/Å)
C1    2.30   -2.86  5.18   0.99       1.36       -5.05
C2    2.38   -2.58  3.85   0.04       -0.05      0.28
C3    1.27   -2.91  2.87   -3.41      6.71       7.18
C4    0.67   -1.52  2.37   0.47       -2.28      -0.28
C5    0.66   -1.26  1.04   -0.35      0.25       2.06
C6    0.12   -0.07  0.53   -2.15      1.68       -0.38
C7    0.05   0.22   -0.78  0.02       2.90       -1.11
C8    -0.48  1.59   -1.26  0.81       -3.72      -1.79
C9    -0.51  1.86   -2.60  1.02       0.20       1.43
C10   -1.04  3.15   -3.09  -2.33      -0.24      -0.06
C11   -2.25  2.98   -4.06  1.16       -1.02      0.36
C12   -2.82  1.81   -4.36  1.66       -1.51      2.81
H13   1.57   -3.40  5.58   -2.94      -1.85      1.35
H14   3.14   -2.73  5.72   2.65       0.84       2.19
H15   3.25   -2.01  3.40   -0.97      -0.84      0.82
H16   1.55   -3.39  2.12   2.50       -4.24      -6.42
H17   0.45   -3.41  3.41   0.40       -0.10      -0.26
H18   0.16   -0.84  3.06   0.46       -0.18      0.00
H19   0.98   -1.99  0.35   0.66       -0.67      -0.71
H20   -0.51  0.65   1.16   1.35       -1.10      -0.28
H21   0.53   -0.37  -1.55  -0.11      -0.13      0.25
H22   -0.96  2.18   -0.51  -0.34      0.70       0.33
H23   0.06   1.24   -3.34  -0.80      0.29       0.85
H24   -0.28  3.72   -3.56  0.75       0.57       -0.68
H25   -1.39  3.76   -2.22  0.13       -0.31      -0.40
H26   -2.57  3.82   -4.62  -0.23      1.05       -0.26
H27   -2.50  0.86   -3.76  -0.51      1.63       -1.23
H28   -3.66  1.69   -4.97  -0.94      0.05       -1.01

Bond to hydrogen, length, relaxed length, force on H away from its neighbour:
C1–H13 0.99 1.08 3.71
C1–H14 1.01 1.08 3.49
C2–H15 1.13 1.09 -1.49
C3–H16 0.93 1.09 8.09
C3–H17 1.10 1.09 -0.38
C4–H18 1.09 1.08 -0.33
C5–H19 1.05 1.08 1.13
C6–H20 1.15 1.09 -1.59
C7–H21 1.08 1.09 -0.16
C8–H22 1.07 1.08 0.77
C9–H23 1.12 1.09 -1.13
C10–H24 1.06 1.10 1.15
C10–H25 1.12 1.10 -0.52
C11–H26 1.06 1.09 1.04
C12–H27 1.17 1.08 -2.10
C12–H28 1.05 1.07 1.34

## O=C(O)[C@@H](Cl)Cc1ccco1

Energy above the relaxed shape: 1.10 eV

atom  x (Å)  y (Å)  z (Å)  Fx (eV/Å)  Fy (eV/Å)  Fz (eV/Å)
O1    -1.83  1.05   1.25   0.07       0.18       1.45
C2    -2.04  0.42   0.25   4.84       5.21       0.46
O3    -2.97  -0.36  0.08   -4.34      -4.31      -1.27
C4    -1.17  0.76   -0.97  -3.17      -2.53      -3.21
Cl5   -2.13  1.98   -1.98  0.26       -0.17      0.61
C6    0.21   1.22   -0.80  0.75       -0.79      2.18
C7    0.96   0.12   -0.13  0.65       1.07       2.85
C8    1.36   -0.08  1.20   -0.10      -0.22      -1.59
C9    2.06   -1.32  1.21   0.48       -1.65      2.02
C10   2.00   -1.80  -0.05  -0.14      1.03       -1.07
O11   1.39   -0.87  -0.87  0.47       -2.26      -0.76
H12   -3.52  -0.48  0.88   0.41       0.31       -0.20
H13   -1.29  -0.14  -1.68  0.77       1.25       1.05
H14   0.24   2.01   -0.09  -0.17      0.89       0.19
H15   0.70   1.49   -1.69  0.19       0.33       -1.12
H16   1.23   0.51   2.05   -0.42      0.79       0.51
H17   2.49   -1.94  2.10   -0.91      1.62       -1.88
H18   2.35   -2.64  -0.57  0.35       -0.75      -0.23

Bond to hydrogen, length, relaxed length, force on H away from its neighbour:
O3–H12 0.98 0.97 -0.43
C4–H13 1.15 1.09 -1.70
C6–H14 1.06 1.08 0.78
C6–H15 1.05 1.09 1.12
C8–H16 1.04 1.08 0.92
C9–H17 1.17 1.07 -2.63
C10–H18 1.05 1.07 0.83

## C[S@@](=O)C1=C[C@@H]1[Si](C)(C)C

Energy above the relaxed shape: 8.25 eV

atom  x (Å)  y (Å)  z (Å)  Fx (eV/Å)  Fy (eV/Å)  Fz (eV/Å)
C1    -1.44  -3.25  -0.27  -7.76      5.36       6.01
S2    -0.54  -2.51  1.25   -9.81      10.90      -7.02
O3    0.03   -3.49  1.88   7.67       -11.14     6.92
C4    0.49   -1.44  0.37   -6.48      -2.65      1.39
C5    1.64   -1.29  0.08   10.83      2.30       -1.12
C6    0.56   -0.34  -0.64  1.52       -3.05      -2.97
Si7   0.46   1.37   -0.19  -4.72      0.48       0.20
C8    0.61   1.43   1.65   -0.06      3.33       -1.78
C9    -1.48  1.68   -0.37  3.22       -17.06     -2.53
C10   1.28   2.49   -1.40  -1.64      0.64       6.33
H11   -0.83  -3.82  -0.73  3.77       -3.66      -3.67
H12   -2.37  -3.85  0.36   2.85       1.29       -1.96
H13   -2.06  -2.34  -0.75  1.91       -2.27      0.45
H14   2.84   -1.38  0.35   -3.69      0.00       -1.08
H15   0.39   -0.69  -1.77  0.17       0.82       2.35
H16   0.41   0.52   2.17   -2.19      0.09       0.82
H17   1.60   1.21   1.72   3.78       0.62       0.48
H18   0.43   2.61   1.83   0.02       -3.13      0.90
H19   -1.87  1.67   -1.48  0.99       -1.34      1.16
H20   -1.73  2.49   -0.35  -4.93      16.68      2.48
H21   -2.22  0.92   0.23   1.98       2.01       -1.34
H22   1.02   2.26   -2.29  -1.37      -1.30      -6.04
H23   1.08   3.47   -1.08  -1.14      1.78       -0.12
H24   2.23   2.47   -1.13  5.07       -0.68      0.16

Bond to hydrogen, length, relaxed length, force on H away from its neighbour:
C1–H11 0.95 1.09 6.37
C1–H12 1.27 1.08 -3.66
C1–H13 1.20 1.09 -2.89
C5–H14 1.23 1.07 -3.83
C6–H15 1.20 1.09 -2.49
C8–H16 1.07 1.09 0.73
C8–H17 1.02 1.09 3.58
C8–H18 1.21 1.10 -2.93
C9–H19 1.18 1.08 -1.41
C9–H20 0.85 1.09 17.45
C9–H21 1.22 1.09 -3.12
C10–H22 0.96 1.10 6.31
C10–H23 1.05 1.09 1.84
C10–H24 0.99 1.10 4.93

## O=C1CC[C@@H]1CCl

Energy above the relaxed shape: 3.11 eV

atom  x (Å)  y (Å)  z (Å)  Fx (eV/Å)  Fy (eV/Å)  Fz (eV/Å)
O1    -1.08  -1.97  0.91   5.78       4.04       -1.89
C2    -0.05  -1.17  0.47   -16.31     -4.57      -0.64
C3    1.20   -1.03  0.81   6.72       1.54       -5.61
C4    1.03   0.47   0.05   1.43       -0.07      1.74
C5    -0.35  0.04   -0.60  4.37       -1.90      3.73
C6    -1.42  0.95   -0.37  -3.16      1.64       2.47
Cl7   -1.23  2.48   -1.36  -0.18      -0.80      0.18
H8    1.77   -1.76  0.02   -0.81      1.77       1.89
H9    1.50   -1.15  1.74   1.42       -0.52      3.94
H10   1.81   0.65   -0.65  0.63       0.18       -0.50
H11   1.09   1.27   0.86   -0.79      -0.94      -1.27
H12   -0.19  -0.37  -1.55  -0.07      -0.12      -1.53
H13   -2.39  0.45   -0.54  0.50       0.78       -0.36
H14   -1.50  1.36   0.73   0.49       -1.03      -2.16

Bond to hydrogen, length, relaxed length, force on H away from its neighbour:
C3–H8 1.22 1.09 -2.67
C3–H9 0.98 1.09 4.22
C4–H10 1.06 1.09 0.82
C4–H11 1.14 1.08 -1.60
C5–H12 1.05 1.09 1.42
C6–H13 1.10 1.08 -0.74
C6–H14 1.18 1.08 -2.41